Calculated conformers (gas phase, atoms numbered as in the SMILES, hydrogens last, from a machine-learned potential, ±0.1 kcal/mol):

CP(C)[C@H]1C[C@@H](C=O)[C@H](C(F)(F)F)[C@]1(C)CC(N)=O:

{"conformer": "1", "shape": "C1-P2-C4-C5 72°; C5-C6-C7-O8 -6°; C6-C9-C10-F11 -59°; C9-C14-C16-C17 62°; C14-C16-C17-N18 175°", "energy_above_the_lowest_kcal_per_mol": 0.00}
{"conformer": "2", "shape": "C1-P2-C4-C5 156°; C5-C6-C7-O8 -110°; C6-C9-C10-F11 -55°; C9-C14-C16-C17 -176°; C14-C16-C17-N18 -109°", "energy_above_the_lowest_kcal_per_mol": 1.65}
{"conformer": "3", "shape": "C1-P2-C4-C5 -27°; C5-C6-C7-O8 -106°; C6-C9-C10-F11 177°; C9-C14-C16-C17 64°; C14-C16-C17-N18 179°", "energy_above_the_lowest_kcal_per_mol": 2.06}
{"conformer": "4", "shape": "C1-P2-C4-C5 161°; C5-C6-C7-O8 -109°; C6-C9-C10-F11 61°; C9-C14-C16-C17 -59°; C14-C16-C17-N18 160°", "energy_above_the_lowest_kcal_per_mol": 2.16}
{"conformer": "5", "shape": "C1-P2-C4-C5 -22°; C5-C6-C7-O8 70°; C6-C9-C10-F11 61°; C9-C14-C16-C17 -167°; C14-C16-C17-N18 -98°", "energy_above_the_lowest_kcal_per_mol": 2.52}

CP(C)[C@H]1C[C@@H](C=O)[C@H](C(F)(F)F)[C@@]1(C)CC(N)=O:

{"conformer": "1", "shape": "C1-P2-C4-C5 157°; C5-C6-C7-O8 -27°; C6-C9-C10-F11 55°; C9-C14-C16-C17 50°; C14-C16-C17-N18 110°", "energy_above_the_lowest_kcal_per_mol": 0.00}
{"conformer": "2", "shape": "C1-P2-C4-C5 77°; C5-C6-C7-O8 -3°; C6-C9-C10-F11 56°; C9-C14-C16-C17 -66°; C14-C16-C17-N18 -109°", "energy_above_the_lowest_kcal_per_mol": 0.90}
{"conformer": "3", "shape": "C1-P2-C4-C5 157°; C5-C6-C7-O8 -106°; C6-C9-C10-F11 -57°; C9-C14-C16-C17 61°; C14-C16-C17-N18 159°", "energy_above_the_lowest_kcal_per_mol": 1.64}
{"conformer": "4", "shape": "C1-P2-C4-C5 159°; C5-C6-C7-O8 -109°; C6-C9-C10-F11 -57°; C9-C14-C16-C17 177°; C14-C16-C17-N18 172°", "energy_above_the_lowest_kcal_per_mol": 3.07}
{"conformer": "5", "shape": "C1-P2-C4-C5 69°; C5-C6-C7-O8 -15°; C6-C9-C10-F11 68°; C9-C14-C16-C17 164°; C14-C16-C17-N18 -167°", "energy_above_the_lowest_kcal_per_mol": 3.22}

CP(C)[C@H]1C[C@@H](C=O)[C@](OC=O)(C(=O)Nc2ncsc2C(F)F)N1:

{"conformer": "1", "shape": "C1-P2-C4-C5 170°; C5-C6-C7-O8 -14°; C6-C9-O10-C11 175°; C9-O10-C11-O12 -2°; C6-C9-C13-O14 86°; hydrogen bond N24-H···O12 2.25 Å", "energy_above_the_lowest_kcal_per_mol": 0.00}
{"conformer": "2", "shape": "C1-P2-C4-C5 174°; C5-C6-C7-O8 -13°; C6-C9-O10-C11 154°; C9-O10-C11-O12 12°; C6-C9-C13-O14 -7°; hydrogen bond N15-H···O12 1.93 Å; hydrogen bond N24-H···O12 2.27 Å", "energy_above_the_lowest_kcal_per_mol": 2.87}
{"conformer": "3", "shape": "C1-P2-C4-C5 179°; C5-C6-C7-O8 -117°; C6-C9-O10-C11 174°; C9-O10-C11-O12 5°; C6-C9-C13-O14 -96°", "energy_above_the_lowest_kcal_per_mol": 4.23}
{"conformer": "4", "shape": "C1-P2-C4-C5 78°; C5-C6-C7-O8 -130°; C6-C9-O10-C11 -54°; C9-O10-C11-O12 -5°; C6-C9-C13-O14 -128°; hydrogen bond N15-H···O12 1.92 Å", "energy_above_the_lowest_kcal_per_mol": 6.55}
{"conformer": "5", "shape": "C1-P2-C4-C5 55°; C5-C6-C7-O8 -113°; C6-C9-O10-C11 158°; C9-O10-C11-O12 10°; C6-C9-C13-O14 -12°; hydrogen bond N15-H···O12 1.93 Å", "energy_above_the_lowest_kcal_per_mol": 7.91}

CP(C)[C@H]1C[C@H](C=O)S1:

{"conformer": "1", "shape": "C1-P2-C4-C5 -164°; C5-C6-C7-O8 7°", "energy_above_the_lowest_kcal_per_mol": 0.00}
{"conformer": "2", "shape": "C1-P2-C4-C5 -60°; C5-C6-C7-O8 11°", "energy_above_the_lowest_kcal_per_mol": 0.67}
{"conformer": "3", "shape": "C1-P2-C4-C5 85°; C5-C6-C7-O8 8°", "energy_above_the_lowest_kcal_per_mol": 1.11}
{"conformer": "4", "shape": "C1-P2-C4-C5 -40°; C5-C6-C7-O8 7°", "energy_above_the_lowest_kcal_per_mol": 1.39}
{"conformer": "5", "shape": "C1-P2-C4-C5 -173°; C5-C6-C7-O8 12°", "energy_above_the_lowest_kcal_per_mol": 1.43}

CP(C)[C@H]1C[C@@H](C=O)S1:

{"conformer": "1", "shape": "C1-P2-C4-C5 -165°; C5-C6-C7-O8 -11°", "energy_above_the_lowest_kcal_per_mol": 0.00}
{"conformer": "2", "shape": "C1-P2-C4-C5 60°; C5-C6-C7-O8 -14°", "energy_above_the_lowest_kcal_per_mol": 1.52}
{"conformer": "3", "shape": "C1-P2-C4-C5 -176°; C5-C6-C7-O8 -25°", "energy_above_the_lowest_kcal_per_mol": 1.80}
{"conformer": "4", "shape": "C1-P2-C4-C5 87°; C5-C6-C7-O8 -138°", "energy_above_the_lowest_kcal_per_mol": 2.24}

CP(C)[C@H]1C[C@H](CC(=O)OCCOc2cnccn2)C[C@H]1F:

{"conformer": "1", "shape": "C1-P2-C4-C5 178°; C5-C6-C7-C8 -175°; C6-C7-C8-O9 110°; C7-C8-O10-C11 175°; C8-O10-C11-C12 -95°", "energy_above_the_lowest_kcal_per_mol": 0.00}
{"conformer": "2", "shape": "C1-P2-C4-C5 175°; C5-C6-C7-C8 -51°; C6-C7-C8-O9 163°; C7-C8-O10-C11 -176°; C8-O10-C11-C12 81°", "energy_above_the_lowest_kcal_per_mol": 1.37}
{"conformer": "3", "shape": "C1-P2-C4-C5 60°; C5-C6-C7-C8 59°; C6-C7-C8-O9 -134°; C7-C8-O10-C11 179°; C8-O10-C11-C12 175°", "energy_above_the_lowest_kcal_per_mol": 1.51}
{"conformer": "4", "shape": "C1-P2-C4-C5 79°; C5-C6-C7-C8 -176°; C6-C7-C8-O9 103°; C7-C8-O10-C11 176°; C8-O10-C11-C12 83°", "energy_above_the_lowest_kcal_per_mol": 2.41}